Calculated positions (Å), relaxed molecules. Atoms in the order of the SMILES, hydrogens last

atom,x (Å),y (Å),z (Å)
C1,2.771,-0.414,-1.206
C2,1.338,-0.497,-0.943
C3,0.155,-0.569,-0.722
C4,-1.264,-0.653,-0.484
O5,-1.691,-1.273,0.740
C6,-1.921,0.117,0.578
C7,-1.111,0.997,1.477
F8,-1.698,1.060,2.698
F9,-1.102,2.258,0.972
H10,2.951,0.004,-2.194
H11,3.224,-1.402,-1.164
H12,3.260,0.221,-0.471
H13,-1.869,-0.922,-1.339
H14,-2.955,0.419,0.461
H15,-0.086,0.652,1.597

Bonds of each atom but hydrogen, with their lengths:
C1: C2 1.459, H10 1.088, H11 1.088, H12 1.087
C2: C1 1.459, C3 1.206
C3: C2 1.206, C4 1.441
C4: C3 1.441, O5 1.437, C6 1.467, H13 1.081
O5: C4 1.437, C6 1.418
C6: C4 1.467, O5 1.418, C7 1.496, H14 1.084
C7: C6 1.496, F8 1.356, F9 1.358, H15 1.088
F8: C7 1.356
F9: C7 1.358

Triple bond: C2#C3

SMILES: CC#C[C@H]1O[C@H]1C(F)F

atom,x (Å),y (Å),z (Å)
C1,0.070,-2.809,1.853
C2,-0.270,-1.766,0.815
O3,-0.529,-2.091,-0.327
C4,-0.273,-0.340,1.258
C5,-0.572,-0.063,2.707
C6,0.004,0.658,0.402
C7,0.328,0.572,-1.045
C8,1.208,1.682,-1.670
C9,0.317,1.616,-2.930
C10,-0.779,0.974,-2.055
H11,0.124,-3.781,1.375
H12,1.017,-2.574,2.337
H13,-0.693,-2.828,2.633
H14,-1.546,-0.464,2.994
H15,0.169,-0.514,3.367
H16,-0.582,1.008,2.892
H17,-0.016,1.667,0.807
H18,0.703,-0.412,-1.312
H19,1.068,2.627,-1.142
H20,2.272,1.485,-1.776
H21,0.710,0.904,-3.653
H22,0.084,2.549,-3.438
H23,-1.381,0.167,-2.468
H24,-1.435,1.733,-1.627

Bonds of each atom but hydrogen, with their lengths:
C1: C2 1.510, H11 1.085, H12 1.089, H13 1.091
C2: C1 1.510, O3 1.215, C4 1.493
O3: C2 1.215
C4: C2 1.493, C5 1.505, C6 1.344
C5: C4 1.505, H14 1.092, H15 1.090, H16 1.087
C6: C4 1.344, C7 1.485, H17 1.087
C7: C6 1.485, C8 1.548, C10 1.552, H18 1.086
C8: C7 1.548, C9 1.545, H19 1.092, H20 1.087
C9: C8 1.545, C10 1.542, H21 1.088, H22 1.088
C10: C7 1.552, C9 1.542, H23 1.088, H24 1.091

Double bonds: C2=O3, C4=C6

C4=C6 Z: C2 and C7 on the same side

SMILES: CC(=O)/C(C)=C\C1CCC1

atom,x (Å),y (Å),z (Å)
N1,-1.253,-2.751,0.253
C2,-0.748,-1.483,0.800
C3,-0.575,-0.428,-0.290
C4,0.418,-0.895,-1.353
O5,-0.091,-1.937,-2.161
C6,-0.192,0.896,0.355
C7,0.003,2.178,-0.485
C8,1.088,2.610,0.526
C9,1.227,1.128,0.936
H10,-2.229,-2.653,0.005
H11,-1.201,-3.482,0.949
H12,-1.389,-1.083,1.593
H13,0.229,-1.684,1.246
H14,-1.540,-0.290,-0.795
H15,0.664,-0.077,-2.028
H16,1.349,-1.208,-0.864
H17,-0.439,-2.594,-1.540
H18,-0.918,1.121,1.141
H19,-0.861,2.826,-0.626
H20,0.443,1.960,-1.457
H21,1.970,3.117,0.142
H22,0.659,3.201,1.333
H23,1.397,0.896,1.985
H24,1.987,0.632,0.333

Bonds of each atom but hydrogen, with their lengths:
N1: C2 1.470, H10 1.012, H11 1.011
C2: N1 1.470, C3 1.527, H12 1.095, H13 1.093
C3: C2 1.527, C4 1.528, C6 1.522, H14 1.098
C4: C3 1.528, O5 1.413, H15 1.089, H16 1.097
O5: C4 1.413, H17 0.969
C6: C3 1.522, C7 1.545, C9 1.551, H18 1.093
C7: C6 1.545, C8 1.545, H19 1.089, H20 1.089
C8: C7 1.545, C9 1.544, H21 1.087, H22 1.088
C9: C6 1.551, C8 1.544, H23 1.088, H24 1.090

C3 [C@H]: H14, C4, C6 anticlockwise seen from C2

SMILES: NC[C@H](CO)C1CCC1

atom,x (Å),y (Å),z (Å)
C1,0.089,-0.960,4.017
C2,0.522,-1.232,2.599
O3,-0.213,-0.335,1.755
C4,0.059,-0.414,0.444
N5,0.882,-1.250,-0.030
C6,-0.753,0.625,-0.296
N7,-0.668,0.508,-1.725
C8,0.094,1.362,-2.475
C9,-0.019,1.170,-3.966
O10,0.789,2.221,-1.970
H11,0.306,0.070,4.294
H12,-0.979,-1.133,4.136
H13,0.624,-1.621,4.697
H14,0.310,-2.255,2.291
H15,1.586,-1.057,2.452
H16,0.941,-1.123,-1.036
H17,-1.789,0.552,0.035
H18,-0.378,1.610,-0.020
H19,-1.251,-0.158,-2.199
H20,-0.127,0.121,-4.237
H21,0.867,1.584,-4.437
H22,-0.893,1.710,-4.330

Bonds of each atom but hydrogen, with their lengths:
C1: C2 1.507, H11 1.088, H12 1.088, H13 1.089
C2: C1 1.507, O3 1.434, H14 1.089, H15 1.088
O3: C2 1.434, C4 1.341
C4: O3 1.341, N5 1.265, C6 1.512
N5: C4 1.265, H16 1.016
C6: C4 1.512, N7 1.436, H17 1.090, H18 1.090
N7: C6 1.436, C8 1.368, H19 1.004
C8: N7 1.368, C9 1.508, O10 1.215
C9: C8 1.508, H20 1.089, H21 1.085, H22 1.090
O10: C8 1.215

Double bonds: C4=N5, C8=O10

SMILES: CCOC(=N)CNC(C)=O

atom,x (Å),y (Å),z (Å)
O1,-0.427,0.872,2.831
C2,-1.178,0.472,1.976
C3,-0.973,-0.803,1.188
C4,0.393,-1.382,1.493
Cl5,0.603,-2.976,0.709
C6,-1.239,-0.563,-0.308
C7,-0.226,0.324,-0.962
C8,0.929,-0.045,-1.597
C9,1.692,1.063,-2.056
C10,1.105,2.259,-1.759
S11,-0.375,2.039,-0.928
H12,-2.096,1.032,1.724
H13,-1.744,-1.497,1.543
H14,0.526,-1.530,2.558
H15,1.183,-0.737,1.121
H16,-2.240,-0.145,-0.421
H17,-1.237,-1.526,-0.815
H18,1.215,-1.079,-1.724
H19,2.630,0.976,-2.583
H20,1.456,3.250,-1.990

Bonds of each atom but hydrogen, with their lengths:
O1: C2 1.206
C2: O1 1.206, C3 1.513, H12 1.104
C3: C2 1.513, C4 1.515, C6 1.538, H13 1.096
C4: C3 1.515, Cl5 1.789, H14 1.083, H15 1.086
Cl5: C4 1.789
C6: C3 1.538, C7 1.497, H16 1.091, H17 1.088
C7: C6 1.497, C8 1.369, S11 1.722
C8: C7 1.369, C9 1.421, H18 1.080
C9: C8 1.421, C10 1.365, H19 1.079
C10: C9 1.365, S11 1.712, H20 1.076
S11: C7 1.722, C10 1.712

Double bond: O1=C2
Aromatic bonds: C7:C8, C7:S11, C8:C9, C9:C10, C10:S11

C3 [C@H]: H13, C4, C6 anticlockwise seen from C2

SMILES: O=C[C@H](CCl)Cc1cccs1

atom,x (Å),y (Å),z (Å)
C1,-3.047,2.959,-1.083
O2,-2.014,2.045,-1.472
C3,-1.167,1.707,-0.488
O4,-1.262,2.119,0.642
C5,-0.099,0.787,-0.990
C6,1.027,1.401,-1.862
C7,2.008,0.439,-1.157
C8,0.991,0.322,-0.001
C9,0.787,-0.966,0.736
C10,-0.281,-1.079,1.632
C11,-0.516,-2.261,2.318
C12,0.332,-3.344,2.115
Cl13,0.040,-4.825,2.966
C14,1.405,-3.255,1.244
C15,1.624,-2.063,0.556
H16,-2.613,3.886,-0.717
H17,-3.662,2.521,-0.301
H18,-3.631,3.135,-1.979
H19,-0.556,-0.059,-1.504
H20,0.917,1.332,-2.940
H21,1.212,2.436,-1.578
H22,2.087,-0.496,-1.710
H23,3.004,0.806,-0.923
H24,1.154,1.133,0.713
H25,-0.928,-0.226,1.793
H26,-1.342,-2.348,3.008
H27,2.058,-4.105,1.104
H28,2.465,-1.998,-0.121

Bonds of each atom but hydrogen, with their lengths:
C1: O2 1.433, H16 1.087, H17 1.087, H18 1.084
O2: C1 1.433, C3 1.342
C3: O2 1.342, O4 1.207, C5 1.496
O4: C3 1.207
C5: C3 1.496, C6 1.551, C8 1.544, H19 1.090
C6: C5 1.551, C7 1.544, H20 1.086, H21 1.089
C7: C6 1.544, C8 1.544, H22 1.089, H23 1.087
C8: C5 1.544, C7 1.544, C9 1.498, H24 1.093
C9: C8 1.498, C10 1.399, C15 1.392
C10: C9 1.399, C11 1.387, H25 1.083
C11: C10 1.387, C12 1.390, H26 1.080
C12: C11 1.390, Cl13 1.733, C14 1.385
Cl13: C12 1.733
C14: C12 1.385, C15 1.394, H27 1.081
C15: C9 1.392, C14 1.394, H28 1.082

Double bond: C3=O4
Aromatic bonds: C9:C10, C9:C15, C10:C11, C11:C12, C12:C14, C14:C15

SMILES: COC(=O)[C@H]1CC[C@@H]1c1ccc(Cl)cc1